Geometry and vibrations (computed, isolated molecules, Å, at the energy minimum)

**FC(F)(F)O/C=C/C=C/C=C\Cl, C7H6ClF3O**

Harmonic vibrations (cm^-1): 13, 50, 54, 73, 109, 143, 219, 220, 267, 319, 366, 443, 484, 485, 504, 615, 625, 664, 706, 730, 782, 810, 880, 908, 925, 943, 1007, 1108, 1159, 1179, 1210, 1220, 1245, 1278, 1320, 1328, 1336, 1360, 1391, 1620, 1675, 1712, 3146, 3164, 3178, 3185, 3213, 3233
Zero-point energy: 3.261 eV
Entropy at 298.15 K (vibrations below 60 cm^-1 counted as 60): 467.6 J/(mol K)
Rotational constants (GHz): 3.191, 0.182, 0.177

18
FC(F)(F)O/C=C/C=C/C=C\Cl
C -0.7830 -1.6990 -3.6352
O -1.1947 -1.3596 -2.3980
C 0.8178 1.8014 3.8523
H 1.3552 0.5036 0.1062
C 0.0656 0.7128 1.7521
Cl -0.6814 1.6187 4.6836
F -0.4041 -0.6370 -4.3482
C -0.2542 -0.7231 -1.6081
F 0.2546 -2.5371 -3.6072
C 1.0264 1.3770 2.6002
H 2.0155 1.5541 2.1945
H -1.5793 -0.5529 -0.0051
C -0.5804 -0.3501 -0.3700
F -1.7867 -2.2870 -4.2504
H 0.7150 -0.5623 -2.0572
C 0.3608 0.3168 0.4984
H -0.9239 0.5315 2.1534
H 1.5768 2.2924 4.4386

**FC(F)(F)O/C=C/C=C\C=C\Cl, C7H6ClF3O**

Harmonic vibrations (cm^-1): 12, 48, 61, 96, 117, 150, 159, 215, 269, 294, 395, 410, 438, 480, 494, 616, 625, 663, 707, 760, 823, 841, 870, 906, 926, 954, 999, 1051, 1164, 1173, 1211, 1240, 1251, 1276, 1300, 1325, 1331, 1366, 1452, 1611, 1668, 1712, 3158, 3177, 3190, 3203, 3210, 3212
Zero-point energy: 3.261 eV
Entropy at 298.15 K (vibrations below 60 cm^-1 counted as 60): 468.6 J/(mol K)
Rotational constants (GHz): 2.330, 0.193, 0.184

18
FC(F)(F)O/C=C/C=C\C=C\Cl
F -0.9681 -0.2804 -4.7487
C 0.1806 -0.7199 0.9427
C 0.4235 -0.0674 2.0984
H -0.3215 -1.9192 -1.4418
F 0.2733 -1.8359 -3.9224
F -1.8267 -1.8094 -3.4965
H -0.0738 0.9733 -0.4420
H 0.3207 2.0150 1.4076
Cl 0.8001 3.6312 3.6803
H 0.1674 -1.8029 0.9657
C 0.7271 1.9283 3.4506
H 0.5921 -0.6589 2.9897
C 0.4801 1.3701 2.2610
O -0.5391 -0.2108 -2.6383
C -0.0693 -0.1032 -0.3420
C -0.7620 -1.0287 -3.6862
H 0.8971 1.3578 4.3513
C -0.3016 -0.8391 -1.4292

**O=C[C@@H](Br)CCB(O)O, C4H8BBrO3**

Harmonic vibrations (cm^-1): 39, 42, 80, 96, 168, 211, 266, 293, 328, 404, 428, 476, 515, 525, 627, 732, 749, 833, 880, 976, 1004, 1032, 1035, 1059, 1109, 1164, 1205, 1227, 1287, 1334, 1371, 1411, 1414, 1433, 1455, 1501, 1771, 2982, 3018, 3054, 3064, 3105, 3127, 3848, 3897
Zero-point energy: 3.507 eV
Entropy at 298.15 K (vibrations below 60 cm^-1 counted as 60): 432.4 J/(mol K)
Rotational constants (GHz): 2.466, 0.507, 0.470

17
O=C[C@@H](Br)CCB(O)O
C -1.1945 1.2543 0.6674
H 1.3703 1.8510 -1.7654
O -0.5123 1.8359 1.4746
H 3.0630 0.1794 0.5442
C -0.7652 -1.0468 -0.2834
H -1.0345 -0.6771 -1.2735
H 1.1972 -1.8098 -0.6774
O 0.8477 1.0815 -1.5269
C 0.7552 -0.9965 -0.0918
B 1.4673 0.3249 -0.5786
H 1.0098 -1.2188 0.9483
H -1.1300 -2.0704 -0.2077
Br -3.4164 -0.4139 0.5791
H -1.6265 1.7620 -0.2089
C -1.4847 -0.2223 0.7734
H -1.2456 -0.5591 1.7785
O 2.6993 0.7255 -0.1520

**Oc1cccc2cc[nH]c12, C8H7NO**

Harmonic vibrations (cm^-1): 186, 201, 264, 283, 319, 404, 480, 512, 554, 582, 606, 636, 680, 731, 741, 797, 858, 862, 872, 911, 962, 1041, 1070, 1088, 1122, 1175, 1219, 1257, 1288, 1322, 1391, 1400, 1460, 1486, 1533, 1565, 1637, 1694, 3170, 3191, 3207, 3252, 3271, 3697, 3845
Zero-point energy: 3.647 eV
Entropy at 298.15 K (vibrations below 60 cm^-1 counted as 60): 355.5 J/(mol K)
Rotational constants (GHz): 2.218, 1.534, 0.907

17
Oc1cccc2cc[nH]c12
H 2.7231 -0.4758 -0.6627
H 1.8467 -2.6920 -0.0186
C 0.9619 1.9113 -0.6083
H -0.5595 3.5182 -0.4745
N -1.1507 1.5340 0.0378
H -0.4996 -2.9861 0.6795
C 0.8243 0.5134 -0.3212
C 1.6927 -0.5914 -0.3591
C -0.2548 2.4910 -0.3780
C 1.1981 -1.8281 0.0012
O -2.3211 -0.9911 0.8164
C -1.0066 -0.9279 0.4422
C -0.1432 -2.0023 0.4012
H -2.1125 1.6824 0.2744
C -0.5104 0.3237 0.0788
H -2.5379 -1.9010 1.0301
H 1.8493 2.4216 -0.9391

**CSCCCCCS, C6H14S2**

Harmonic vibrations (cm^-1): 34, 53, 65, 136, 175, 189, 212, 222, 239, 291, 318, 431, 526, 661, 671, 737, 750, 807, 824, 850, 917, 955, 980, 990, 1031, 1078, 1103, 1113, 1161, 1187, 1241, 1282, 1311, 1318, 1338, 1356, 1359, 1390, 1415, 1467, 1476, 1482, 1489, 1491, 1496, 1507, 2699, 3013, 3016, 3035, 3037, 3040, 3058, 3063, 3071, 3093, 3100, 3117, 3126, 3142
Zero-point energy: 5.191 eV
Entropy at 298.15 K (vibrations below 60 cm^-1 counted as 60): 438.6 J/(mol K)
Rotational constants (GHz): 2.030, 0.732, 0.595

22
CSCCCCCS
C -0.1977 1.0101 0.6091
H 0.7609 -0.8402 0.0682
H -0.6426 -1.6316 1.6647
C 0.7069 -0.6948 -2.7157
H -0.4516 0.5890 2.7055
C 1.0466 0.1754 0.3506
C 1.9646 0.7504 -0.7207
H 0.0972 2.0424 0.8147
H 1.5468 -1.3793 -2.6054
H -3.3461 -0.4171 0.2836
H -2.1107 -1.2129 2.5241
H 2.3097 1.7438 -0.4298
H -1.9087 1.1378 1.9015
H 2.8463 0.1188 -0.8402
H 0.3837 -0.7014 -3.7539
S 1.2114 0.9937 -2.3459
C -1.0298 0.5007 1.7804
H 1.6280 0.0865 1.2741
H -0.1225 -1.0121 -2.0871
S -2.3943 -1.3473 0.1459
C -1.4909 -0.9479 1.6703
H -0.8069 1.0360 -0.2942

**N#Cc1nc(OC(F)(F)F)nnc1CCC(N)=O, C8H6F3N5O2**

Harmonic vibrations (cm^-1): 21, 35, 38, 49, 75, 108, 122, 133, 156, 193, 195, 246, 288, 329, 352, 376, 388, 436, 476, 481, 496, 510, 537, 581, 617, 626, 637, 664, 700, 720, 751, 793, 811, 819, 904, 944, 995, 1037, 1055, 1098, 1106, 1174, 1208, 1233, 1252, 1265, 1283, 1312, 1332, 1364, 1424, 1433, 1441, 1470, 1486, 1572, 1586, 1633, 1759, 2292, 3055, 3069, 3103, 3129, 3610, 3750
Zero-point energy: 4.224 eV
Entropy at 298.15 K (vibrations below 60 cm^-1 counted as 60): 546.3 J/(mol K)
Rotational constants (GHz): 0.754, 0.230, 0.203

24
N#Cc1nc(OC(F)(F)F)nnc1CCC(N)=O
H -2.0267 -1.6347 -2.4949
C -2.3808 -1.0175 -0.4740
C -0.7143 2.6312 -0.7477
C 3.4255 0.4473 2.7697
N 1.8931 -0.2325 0.6549
C 0.2488 0.3501 -0.8447
C -1.4456 -1.3074 -1.6322
C 1.7692 0.9751 1.1647
N 0.9585 1.9531 0.7709
F 2.8260 -0.6313 3.2425
C 0.1889 1.6251 -0.2475
N 1.1078 -0.5426 -0.3785
H -3.8456 -1.8941 0.6321
O -2.3517 0.0377 0.1342
N -1.4231 3.4236 -1.2034
N -3.2453 -2.0123 -0.1631
H 0.0198 -0.3108 -2.8396
H -3.2231 -2.8953 -0.6346
H -0.7847 -2.1290 -1.3511
F 4.0016 1.0828 3.7717
H -1.2769 0.7422 -2.2746
C -0.6208 -0.0774 -1.9892
F 4.3599 0.0789 1.9107
O 2.5395 1.3378 2.2237